# Isomers of C9H11FN3O3PS (computed, isolated molecules, 298.15 K, ±0.3 kcal/mol)

isomer,relative enthalpy (kcal/mol)
O=C(NC[P@](c1ncns1)[C@H](F)C(=O)O)C1CC1,0.0
O=C(NC[P@](c1ncns1)[C@@H](F)C(=O)O)C1CC1,1.0